**Reaction enthalpies from bond strengths, calculated (gas phase, 298.15 K, bond dissociation enthalpies in kJ/mol, ±2 kJ/mol)**

CC(=O)Oc1nc(N)co1 + hydrogen, [H][H] → acetaldehyde, CC=O + Nc1coc(O)n1
Broken: C-O in CC(=O)Oc1nc(N)co1 225, H-H in hydrogen, [H][H] 435
Formed: C-H in acetaldehyde, CC=O 373, O-H in Nc1coc(O)n1 291
ΔH = 660 - 664 = -4 kJ/mol

CC(=O)Oc1ncco1 + hydrogen, [H][H] → acetaldehyde, CC=O + Oc1ncco1
Broken: C-O in CC(=O)Oc1ncco1 261, H-H in hydrogen, [H][H] 435
Formed: C-H in acetaldehyde, CC=O 373, O-H in Oc1ncco1 328
ΔH = 696 - 701 = -5 kJ/mol

CC(=O)c1coc(C#N)n1 + chlorine, ClCl → hydrogen chloride, Cl + CC(=O)c1nc(C#N)oc1Cl
Broken: H-C in CC(=O)c1coc(C#N)n1 515, Cl-Cl in chlorine, ClCl 242
Formed: H-Cl in hydrogen chloride, Cl 431, C-Cl in CC(=O)c1nc(C#N)oc1Cl 425
ΔH = 757 - 856 = -99 kJ/mol

CC(=O)c1coc(C(C)(C)C)n1 + bromine, BrBr → CC(C)(C)Br + CC(=O)c1coc(Br)n1
Broken: C-C in CC(=O)c1coc(C(C)(C)C)n1 464, Br-Br in bromine, BrBr 192
Formed: C-Br in CC(C)(C)Br 297, C-Br in CC(=O)c1coc(Br)n1 352
ΔH = 656 - 649 = 7 kJ/mol

CC(=O)c1coc(C(C)C)n1 + chlorine, ClCl → CC(=O)c1coc(C(C)Cl)n1 + chloromethane, CCl
Broken: C-C in CC(=O)c1coc(C(C)C)n1 321, Cl-Cl in chlorine, ClCl 242
Formed: C-Cl in CC(=O)c1coc(C(C)Cl)n1 290, C-Cl in chloromethane, CCl 350
ΔH = 563 - 640 = -77 kJ/mol

CC(=O)c1coc(C2CC2)n1 + methane, C → acetone, CC(C)=O + c1coc(C2CC2)n1
Broken: C-C in CC(=O)c1coc(C2CC2)n1 440, C-H in methane, C 438
Formed: C-C in acetone, CC(C)=O 352, C-H in c1coc(C2CC2)n1 497
ΔH = 878 - 849 = 29 kJ/mol

CC(=O)c1coc(Cl)n1 + hydrogen, [H][H] → CC(=O)c1cocn1 + hydrogen chloride, Cl
Broken: C-Cl in CC(=O)c1coc(Cl)n1 416, H-H in hydrogen, [H][H] 435
Formed: C-H in CC(=O)c1cocn1 499, Cl-H in hydrogen chloride, Cl 431
ΔH = 851 - 930 = -79 kJ/mol